Conformers, computed (gas phase, atoms numbered as in the SMILES, hydrogens last, machine-learned potential, ±0.4 kJ/mol)

ONc1ccc2ccncc2c1:

conformer	shape	relative energy (kJ/mol)
1	H13-O1-N2-C3 -122°; O1-N2-C3-C4 -163°	0.00
2	H13-O1-N2-C3 -126°; O1-N2-C3-C4 40°	3.04

ONc1ccc2ccsc2c1:

conformer	shape	relative energy (kJ/mol)
1	H12-O1-N2-C3 -122°; O1-N2-C3-C4 -161°	0.00
2	H12-O1-N2-C3 124°; O1-N2-C3-C4 -35°	2.68